Vibrations (computed, isolated molecules, harmonic)

C[Si](C)(C)[C@H]1C[C@H]([N+](=O)[O-])[C@H]2[C@@H]1C[C@@H](CN)N2CO, C12H25N3O3Si

Frequencies (harmonic, cm-1): 28, 34, 57, 61, 76, 91, 119, 129, 137, 150, 152, 160, 167, 175, 180, 202, 211, 242, 247, 272, 283, 297, 308, 338, 364, 403, 438, 489, 516, 535, 567, 606, 619, 640, 666, 675, 694, 701, 705, 748, 764, 785, 824, 837, 852, 860, 862, 871, 884, 913, 934, 943, 957, 974, 1012, 1019, 1051, 1075, 1076, 1102, 1109, 1123, 1140, 1166, 1180, 1193, 1204, 1217, 1246, 1261, 1275, 1277, 1288, 1289, 1296, 1296, 1316, 1326, 1334, 1339, 1347, 1363, 1369, 1387, 1402, 1412, 1418, 1429, 1457, 1459, 1459, 1460, 1470, 1472, 1476, 1480, 1503, 1520, 1538, 1605, 1646, 2930, 2968, 2983, 2995, 3025, 3025, 3025, 3030, 3031, 3048, 3052, 3061, 3066, 3106, 3106, 3108, 3108, 3109, 3110, 3111, 3121, 3144, 3503, 3597, 3744
Zero-point energy: 991.3 kJ/mol
Entropy at 298.15 K (vibrations below 60 cm^-1 counted as 60): 639.8 J/(mol K)
Rotational constants (GHz): 0.549, 0.234, 0.213

C[Si](C)(C)[C@H]1C[C@]1(F)COc1ncc([N+](=O)[O-])s1, C10H15FN2O3SSi

Frequencies (harmonic, cm-1): 14, 26, 38, 60, 72, 95, 99, 115, 149, 155, 167, 176, 178, 181, 200, 216, 223, 236, 279, 317, 338, 349, 384, 444, 486, 495, 508, 564, 606, 632, 642, 669, 680, 704, 706, 742, 750, 764, 772, 777, 780, 826, 862, 866, 872, 908, 913, 928, 954, 1000, 1032, 1059, 1065, 1106, 1150, 1200, 1249, 1253, 1285, 1287, 1289, 1295, 1326, 1342, 1369, 1393, 1429, 1457, 1460, 1462, 1470, 1471, 1476, 1480, 1498, 1528, 1563, 1585, 3021, 3026, 3029, 3091, 3100, 3106, 3109, 3111, 3114, 3126, 3138, 3149, 3157, 3232, 3251
Zero-point energy: 647.5 kJ/mol
Entropy at 298.15 K (vibrations below 60 cm^-1 counted as 60): 616.3 J/(mol K)
Rotational constants (GHz): 0.567, 0.212, 0.182

C[Si](C)(C)[C@H]1C[C@@]1(O)S(C)(=O)=O, C7H16O3SSi

Frequencies (harmonic, cm-1): 51, 64, 102, 118, 137, 146, 161, 173, 177, 192, 199, 206, 211, 240, 261, 310, 329, 371, 413, 434, 449, 483, 546, 585, 623, 676, 685, 701, 708, 770, 776, 785, 859, 867, 872, 875, 930, 946, 975, 985, 1013, 1081, 1107, 1160, 1233, 1268, 1286, 1289, 1296, 1310, 1350, 1361, 1409, 1456, 1457, 1461, 1465, 1466, 1468, 1475, 1481, 1486, 3023, 3029, 3030, 3066, 3102, 3105, 3107, 3108, 3120, 3136, 3138, 3142, 3172, 3183, 3237, 3785
Zero-point energy: 593.7 kJ/mol
Entropy at 298.15 K (vibrations below 60 cm^-1 counted as 60): 524.8 J/(mol K)
Rotational constants (GHz): 1.199, 0.522, 0.480

C[Si](C)(C)[C@H]1C[C@@H]1NS(=O)(=O)c1ccccc1, C12H19NO2SSi

Frequencies (harmonic, cm-1): 19, 21, 35, 50, 78, 107, 145, 150, 165, 169, 183, 187, 200, 208, 217, 252, 286, 312, 318, 340, 372, 407, 413, 448, 498, 524, 588, 601, 622, 626, 679, 686, 701, 702, 705, 727, 761, 767, 770, 823, 860, 863, 867, 872, 893, 917, 948, 968, 996, 1013, 1014, 1018, 1046, 1069, 1096, 1099, 1121, 1127, 1176, 1180, 1194, 1201, 1239, 1281, 1287, 1290, 1296, 1328, 1346, 1369, 1416, 1417, 1458, 1461, 1462, 1470, 1472, 1479, 1481, 1494, 1518, 1634, 1638, 3023, 3026, 3027, 3107, 3108, 3110, 3110, 3111, 3112, 3136, 3141, 3152, 3186, 3195, 3204, 3212, 3223, 3233, 3553
Zero-point energy: 766.8 kJ/mol
Entropy at 298.15 K (vibrations below 60 cm^-1 counted as 60): 591.0 J/(mol K)
Rotational constants (GHz): 0.534, 0.301, 0.243

C[Si](C)(C)[C@H]1C[C@H]1OC(F)(F)F, C7H13F3OSi

Frequencies (harmonic, cm-1): 27, 37, 61, 118, 134, 152, 156, 170, 176, 186, 199, 218, 234, 301, 363, 436, 468, 493, 573, 609, 636, 662, 680, 693, 704, 708, 770, 775, 818, 863, 863, 869, 874, 901, 983, 1030, 1045, 1067, 1135, 1179, 1201, 1234, 1260, 1288, 1288, 1295, 1304, 1323, 1414, 1458, 1462, 1463, 1471, 1472, 1480, 1495, 3026, 3028, 3030, 3107, 3108, 3110, 3111, 3119, 3125, 3136, 3150, 3192, 3243
Zero-point energy: 507.0 kJ/mol
Entropy at 298.15 K (vibrations below 60 cm^-1 counted as 60): 505.1 J/(mol K)
Rotational constants (GHz): 1.497, 0.454, 0.429